**Reaction thermochemistry (calculated, gas phase, 298.15 K, ±0.7 kcal/mol)**

reaction: heat of reaction (kcal/mol), Gibbs energy of reaction (kcal/mol)
N#Cc1cnc(F)cn1 + O[N+](=O)[O-] ⇌ N#Cc1ncc(F)nc1[N+](=O)[O-] + O: -17.9, -16.9
N#Cc1cnc(F)cn1 + O ⇌ NC(=O)c1cnc(F)cn1: -25.1, -13.8
N#Cc1cnc(F)cn1 + O[N+](=O)[O-] ⇌ N#Cc1cnc(F)c([N+](=O)[O-])n1 + O: -18.2, -17.1
N#Cc1cnc(F)cn1 + ClCl ⇌ N#Cc1cnc(F)c(Cl)n1 + Cl: -26.9, -26.4